# Vibrations, calculated (gas phase, harmonic)

## CC(C)(C)c1cccc(CCC(=O)O)c1, C13H18O2

Frequencies (harmonic, cm-1): 24, 30, 48, 64, 117, 145, 167, 232, 234, 274, 294, 311, 325, 332, 342, 380, 388, 447, 468, 493, 524, 536, 553, 615, 652, 676, 701, 724, 805, 815, 818, 892, 921, 926, 947, 956, 963, 976, 985, 992, 1017, 1046, 1055, 1059, 1114, 1139, 1158, 1195, 1210, 1234, 1243, 1246, 1247, 1312, 1321, 1332, 1351, 1373, 1400, 1401, 1424, 1430, 1465, 1472, 1487, 1490, 1491, 1496, 1510, 1513, 1524, 1531, 1633, 1655, 1812, 3026, 3028, 3032, 3047, 3059, 3100, 3102, 3105, 3108, 3109, 3115, 3117, 3118, 3165, 3187, 3189, 3211, 3766
Zero-point energy: 178.8 kcal/mol
Entropy at 298.15 K (vibrations below 60 cm^-1 counted as 60): 512.3 J/(mol K)
Rotational constants (GHz): 0.881, 0.394, 0.322

## C=C[C@H](F)N/C=C\P(C)C, C7H13FNP

Frequencies (harmonic, cm-1): 32, 53, 57, 85, 114, 196, 207, 216, 217, 247, 282, 296, 392, 440, 505, 562, 623, 677, 688, 708, 727, 739, 772, 832, 891, 922, 927, 967, 970, 974, 996, 1016, 1106, 1128, 1222, 1273, 1314, 1315, 1328, 1346, 1372, 1397, 1451, 1466, 1468, 1476, 1481, 1499, 1682, 1702, 3025, 3027, 3060, 3112, 3113, 3130, 3132, 3138, 3163, 3167, 3183, 3260, 3553
Zero-point energy: 119.3 kcal/mol
Entropy at 298.15 K (vibrations below 60 cm^-1 counted as 60): 468.5 J/(mol K)
Rotational constants (GHz): 2.363, 0.445, 0.438

## C(#Cc1ccncn1)c1ccc2occc2c1, C14H8N2O

Frequencies (harmonic, cm-1): 22, 35, 39, 108, 134, 213, 231, 236, 312, 374, 383, 418, 467, 480, 527, 549, 564, 588, 620, 636, 685, 721, 750, 780, 788, 789, 830, 846, 855, 879, 900, 908, 962, 963, 982, 1002, 1020, 1060, 1092, 1129, 1142, 1161, 1185, 1198, 1214, 1275, 1291, 1321, 1346, 1353, 1362, 1420, 1474, 1493, 1513, 1580, 1583, 1620, 1630, 1661, 2282, 3180, 3191, 3202, 3205, 3221, 3221, 3264, 3289
Zero-point energy: 115.4 kcal/mol
Entropy at 298.15 K (vibrations below 60 cm^-1 counted as 60): 472.3 J/(mol K)
Rotational constants (GHz): 2.104, 0.159, 0.147

## O=C(O)[C@H]1[C@H]2CNCC[C@@H]2C[C@H]1F, C9H14FNO2

Frequencies (harmonic, cm-1): 34, 70, 108, 164, 178, 226, 276, 332, 348, 369, 373, 434, 462, 495, 528, 594, 620, 662, 755, 765, 805, 818, 855, 889, 902, 917, 949, 974, 1007, 1033, 1051, 1097, 1110, 1123, 1144, 1159, 1160, 1179, 1185, 1218, 1251, 1262, 1289, 1307, 1314, 1322, 1332, 1340, 1356, 1369, 1376, 1395, 1417, 1429, 1436, 1481, 1483, 1489, 1507, 1518, 1816, 2946, 3003, 3011, 3026, 3033, 3046, 3074, 3083, 3086, 3094, 3109, 3117, 3541, 3766
Zero-point energy: 145.5 kcal/mol
Entropy at 298.15 K (vibrations below 60 cm^-1 counted as 60): 436.4 J/(mol K)
Rotational constants (GHz): 1.346, 0.640, 0.504